**Conformers, calculated (gas phase, atoms numbered as in the SMILES, hydrogens last, ±0.4 kJ/mol)**

CC(C)C(=S)Cc1ccc(C#N)cc1:

conformer,shape,relative energy (kJ/mol)
1,C1-C2-C4-S5 -31°; C2-C4-C6-C7 -77°; C4-C6-C7-C8 109°,0.0
2,C1-C2-C4-S5 84°; C2-C4-C6-C7 -75°; C4-C6-C7-C8 111°,0.1
3,C1-C2-C4-S5 -63°; C2-C4-C6-C7 -67°; C4-C6-C7-C8 -70°,0.3
4,C1-C2-C4-S5 -79°; C2-C4-C6-C7 74°; C4-C6-C7-C8 -113°,0.3
5,C1-C2-C4-S5 -145°; C2-C4-C6-C7 71°; C4-C6-C7-C8 -121°,5.7

N#CCNC(=O)c1cccc(C(=O)O)c1:

conformer,shape,relative energy (kJ/mol)
1,C2-C3-N4-C5 -86°; C3-N4-C5-O6 -7°; N4-C5-C7-C8 -160°; C10-C11-C12-O13 -180°; C11-C12-O14-H22 -180°,0.0
2,C2-C3-N4-C5 -94°; C3-N4-C5-O6 -6°; N4-C5-C7-C8 169°; C10-C11-C12-O13 -179°; C11-C12-O14-H22 180°,1.6
3,C2-C3-N4-C5 -175°; C3-N4-C5-O6 5°; N4-C5-C7-C8 159°; C10-C11-C12-O13 -1°; C11-C12-O14-H22 -180°,2.0
4,C2-C3-N4-C5 175°; C3-N4-C5-O6 -5°; N4-C5-C7-C8 23°; C10-C11-C12-O13 0°; C11-C12-O14-H22 -180°,3.7
5,C2-C3-N4-C5 -175°; C3-N4-C5-O6 6°; N4-C5-C7-C8 -25°; C10-C11-C12-O13 179°; C11-C12-O14-H22 180°,5.2

CS(=O)(=O)[C@H]1CCC[C@@H](C2CC2)N1:

conformer,shape,relative energy (kJ/mol)
1,C1-S2-C5-C6 -59°; C8-C9-C10-C11 150°; S2 on C5 equatorial; C10 on C9 equatorial,0.0
2,C1-S2-C5-C6 172°; C8-C9-C10-C11 -156°; S2 on C5 equatorial; C10 on C9 equatorial,0.2
3,C1-S2-C5-C6 172°; C8-C9-C10-C11 46°; S2 on C5 equatorial; C10 on C9 equatorial,3.2
4,C1-S2-C5-C6 75°; C8-C9-C10-C11 -87°; S2 on C5 equatorial; C10 on C9 equatorial,6.5
5,C1-S2-C5-C6 -173°; C8-C9-C10-C11 -157°; S2 on C5 equatorial; C10 on C9 equatorial,10.9

CC(C)/C=C/C(=O)OCc1ccncc1:

conformer,shape,relative energy (kJ/mol)
1,C1-C2-C4-C5 -115°; C4-C5-C6-O7 1°; C5-C6-O8-C9 -179°; C6-O8-C9-C10 86°; O8-C9-C10-C11 85°,0.0
2,C1-C2-C4-C5 -1°; C4-C5-C6-O7 2°; C5-C6-O8-C9 -178°; C6-O8-C9-C10 85°; O8-C9-C10-C11 82°,0.5
3,C1-C2-C4-C5 -119°; C4-C5-C6-O7 -1°; C5-C6-O8-C9 -179°; C6-O8-C9-C10 -179°; O8-C9-C10-C11 35°,1.6
4,C1-C2-C4-C5 122°; C4-C5-C6-O7 -2°; C5-C6-O8-C9 180°; C6-O8-C9-C10 175°; O8-C9-C10-C11 159°,1.8
5,C1-C2-C4-C5 -118°; C4-C5-C6-O7 1°; C5-C6-O8-C9 179°; C6-O8-C9-C10 178°; O8-C9-C10-C11 -51°,2.1